**Computed conformers (gas phase, atoms numbered as in the SMILES, hydrogens last, ±0.4 kJ/mol)**

FC(F)(F)c1ccc(COCCCl)cc1:

conformer: shape, ΔE (kJ/mol)
- 1: F1-C2-C5-C6 28°; C7-C8-C9-O10 148°; C8-C9-O10-C11 -72°; C9-O10-C11-C12 173°; O10-C11-C12-Cl13 -70°, 0.0
- 2: F1-C2-C5-C6 -34°; C7-C8-C9-O10 -48°; C8-C9-O10-C11 -70°; C9-O10-C11-C12 178°; O10-C11-C12-Cl13 180°, 1.0
- 3: F1-C2-C5-C6 -92°; C7-C8-C9-O10 132°; C8-C9-O10-C11 -69°; C9-O10-C11-C12 -176°; O10-C11-C12-Cl13 68°, 2.5
- 4: F1-C2-C5-C6 -89°; C7-C8-C9-O10 -42°; C8-C9-O10-C11 179°; C9-O10-C11-C12 179°; O10-C11-C12-Cl13 -179°, 3.1
- 5: F1-C2-C5-C6 -27°; C7-C8-C9-O10 31°; C8-C9-O10-C11 -173°; C9-O10-C11-C12 175°; O10-C11-C12-Cl13 -68°, 3.2

O=C([C@H](CC(=O)n1ncnn1)n1cnnn1)[C@@H]1C[C@H]2SCC[C@H]2N1:

- 1: O1-C2-C3-C4 4°; C2-C3-C4-C5 68°; C3-C4-C5-O6 16°; C4-C5-N7-N8 -1°; C2-C3-N12-C13 -143°, 0.0
- 2: O1-C2-C3-C4 -169°; C2-C3-C4-C5 66°; C3-C4-C5-O6 24°; C4-C5-N7-N8 176°; C2-C3-N12-C13 -83°, 2.1
- 3: O1-C2-C3-C4 -61°; C2-C3-C4-C5 -56°; C3-C4-C5-O6 29°; C4-C5-N7-N8 -178°; C2-C3-N12-C13 -80°, 2.9
- 4: O1-C2-C3-C4 -24°; C2-C3-C4-C5 163°; C3-C4-C5-O6 -8°; C4-C5-N7-N8 0°; C2-C3-N12-C13 -109°, 6.1
- 5: O1-C2-C3-C4 88°; C2-C3-C4-C5 -178°; C3-C4-C5-O6 108°; C4-C5-N7-N8 177°; C2-C3-N12-C13 53°; hydrogen bond N24-H···O1 2.22 Å, 7.0

O=C([C@H](CC(=O)n1ncnn1)n1cnnn1)[C@@H]1C[C@H]2SCC[C@@H]2N1:

- 1: O1-C2-C3-C4 -10°; C2-C3-C4-C5 69°; C3-C4-C5-O6 27°; C4-C5-N7-N8 1°; C2-C3-N12-C13 -128°, 0.0
- 2: O1-C2-C3-C4 -62°; C2-C3-C4-C5 -55°; C3-C4-C5-O6 31°; C4-C5-N7-N8 -178°; C2-C3-N12-C13 -89°, 4.8
- 3: O1-C2-C3-C4 -59°; C2-C3-C4-C5 -55°; C3-C4-C5-O6 26°; C4-C5-N7-N8 -178°; C2-C3-N12-C13 -89°, 4.9
- 4: O1-C2-C3-C4 -24°; C2-C3-C4-C5 163°; C3-C4-C5-O6 -10°; C4-C5-N7-N8 179°; C2-C3-N12-C13 -113°; hydrogen bond N24-H···O1 2.22 Å, 6.5
- 5: O1-C2-C3-C4 -24°; C2-C3-C4-C5 163°; C3-C4-C5-O6 -10°; C4-C5-N7-N8 -1°; C2-C3-N12-C13 -112°; hydrogen bond N24-H···O1 2.22 Å, 8.0

O=C([C@H](CC(=O)n1ncnn1)n1cnnn1)[C@@H]1C[C@@H]2SCC[C@H]2N1:

- 1: O1-C2-C3-C4 -11°; C2-C3-C4-C5 69°; C3-C4-C5-O6 27°; C4-C5-N7-N8 -180°; C2-C3-N12-C13 -117°, 0.0
- 2: O1-C2-C3-C4 -61°; C2-C3-C4-C5 -55°; C3-C4-C5-O6 24°; C4-C5-N7-N8 -177°; C2-C3-N12-C13 -79°, 3.8
- 3: O1-C2-C3-C4 -20°; C2-C3-C4-C5 -57°; C3-C4-C5-O6 -9°; C4-C5-N7-N8 0°; C2-C3-N12-C13 51°, 9.2
- 4: O1-C2-C3-C4 -71°; C2-C3-C4-C5 166°; C3-C4-C5-O6 -12°; C4-C5-N7-N8 180°; C2-C3-N12-C13 -92°, 10.3
- 5: O1-C2-C3-C4 -24°; C2-C3-C4-C5 47°; C3-C4-C5-O6 -133°; C4-C5-N7-N8 4°; C2-C3-N12-C13 -115°, 10.4

C=CC[C@H](C(=O)O)C(F)(F)F:

- 1: C1-C2-C3-C4 110°; C2-C3-C4-C5 -67°; C3-C4-C5-O6 -47°; C4-C5-O7-H18 180°; C3-C4-C8-F9 175°, 0.0
- 2: C1-C2-C3-C4 -114°; C2-C3-C4-C5 -63°; C3-C4-C5-O6 -36°; C4-C5-O7-H18 179°; C3-C4-C8-F9 56°, 1.1
- 3: C1-C2-C3-C4 -4°; C2-C3-C4-C5 -70°; C3-C4-C5-O6 -42°; C4-C5-O7-H18 179°; C3-C4-C8-F9 54°, 1.8
- 4: C1-C2-C3-C4 -116°; C2-C3-C4-C5 -58°; C3-C4-C5-O6 125°; C4-C5-O7-H18 -180°; C3-C4-C8-F9 54°, 4.0
- 5: C1-C2-C3-C4 -113°; C2-C3-C4-C5 50°; C3-C4-C5-O6 -113°; C4-C5-O7-H18 -178°; C3-C4-C8-F9 -59°, 5.4

O=C(N[C@H]1C[C@H]2SCC[C@H]21)[C@@H]1CCCc2[nH]cnc21:

- 1: O1-C2-N3-C4 -6°; C2-N3-C4-C5 179°; O1-C2-C11-C12 -44°; hydrogen bond N3-H···N18 1.97 Å, 0.0
- 2: O1-C2-N3-C4 -6°; C2-N3-C4-C5 170°; O1-C2-C11-C12 -50°; hydrogen bond N3-H···N18 1.98 Å, 0.5
- 3: O1-C2-N3-C4 0°; C2-N3-C4-C5 174°; O1-C2-C11-C12 -21°; hydrogen bond N3-H···N18 2.12 Å, 5.1
- 4: O1-C2-N3-C4 -4°; C2-N3-C4-C5 176°; O1-C2-C11-C12 -42°; hydrogen bond N3-H···N18 1.97 Å, 6.7